Distorted molecules, computed positions (Å) and forces (eV/Å, ±0.009). Atoms in the order of the SMILES, hydrogens last

# CC(=O)ONCc1ccc(Cl)cc1

Energy above the relaxed shape: 2.413 eV

| atom | x (Å) | y (Å) | z (Å) | Fx (eV/Å) | Fy (eV/Å) | Fz (eV/Å) |
| --- | --- | --- | --- | --- | --- | --- |
| C1 | -2.057 | -2.194 | 0.251 | 5.319 | -4.235 | 0.609 |
| C2 | -0.781 | -1.875 | -0.592 | -1.251 | -0.517 | -1.663 |
| O3 | -0.884 | -1.493 | -1.776 | 1.144 | -0.802 | 3.378 |
| O4 | 0.448 | -2.214 | 0.075 | -2.031 | 1.036 | -2.848 |
| N5 | 1.552 | -1.783 | -0.857 | 4.399 | -2.490 | 9.505 |
| C6 | 2.088 | -0.610 | -0.063 | 1.727 | -1.439 | -0.655 |
| C7 | 1.219 | 0.525 | 0.078 | -4.983 | 3.739 | 0.227 |
| C8 | 0.893 | 1.458 | -0.971 | 3.193 | -2.459 | 0.735 |
| C9 | -0.018 | 2.457 | -0.783 | -0.375 | 1.460 | -2.050 |
| C10 | -0.766 | 2.585 | 0.351 | -0.664 | -0.621 | 1.257 |
| Cl11 | -1.916 | 3.868 | 0.497 | 0.058 | -0.003 | -0.044 |
| C12 | -0.638 | 1.650 | 1.416 | -0.866 | 2.770 | -1.080 |
| C13 | 0.326 | 0.738 | 1.215 | 3.734 | -5.109 | 1.847 |
| H14 | -2.923 | -2.354 | -0.273 | -1.664 | -0.134 | -1.472 |
| H15 | -1.733 | -3.184 | 0.865 | -0.992 | 1.939 | -1.523 |
| H16 | -2.112 | -1.526 | 0.999 | -0.559 | 2.674 | 2.386 |
| H17 | 1.101 | -1.468 | -1.548 | -4.546 | 3.207 | -7.131 |
| H18 | 2.469 | -0.951 | 0.912 | -0.392 | -0.238 | -0.403 |
| H19 | 2.969 | -0.289 | -0.606 | 0.345 | -0.036 | -0.305 |
| H20 | 1.585 | 1.380 | -1.844 | -1.110 | 0.436 | 0.347 |
| H21 | -0.160 | 3.162 | -1.623 | -0.021 | -0.347 | 0.749 |
| H22 | -1.221 | 1.853 | 2.322 | 0.407 | -0.641 | -0.340 |
| H23 | 0.578 | -0.059 | 2.062 | -0.871 | 1.809 | -1.526 |

Bond to hydrogen, length, relaxed length, force on H away from its neighbour:
C1–H14 1.025 1.084 2.180
C1–H15 1.209 1.085 -2.627
C1–H16 1.004 1.088 3.586
N5–H17 0.883 1.022 9.044
C6–H18 1.101 1.089 -0.419
C6–H19 1.084 1.090 0.423
C8–H20 1.117 1.083 -0.990
C9–H21 1.106 1.081 -0.787
C12–H22 1.096 1.079 -0.616
C13–H23 1.190 1.082 -2.482

# N#Cc1ccc([C@H](F)c2ccccc2)cc1

Energy above the relaxed shape: 9.911 eV

| atom | x (Å) | y (Å) | z (Å) | Fx (eV/Å) | Fy (eV/Å) | Fz (eV/Å) |
| --- | --- | --- | --- | --- | --- | --- |
| N1 | -1.066 | -3.220 | -4.858 | 0.303 | -3.276 | -5.682 |
| C2 | -1.140 | -2.689 | -3.887 | 0.083 | 3.294 | 5.919 |
| C3 | -1.184 | -1.902 | -2.677 | 0.656 | 0.659 | 0.298 |
| C4 | -1.955 | -0.762 | -2.688 | 4.307 | -1.120 | 9.749 |
| C5 | -1.859 | 0.005 | -1.221 | -1.103 | -1.393 | -7.086 |
| C6 | -1.103 | -0.529 | -0.265 | -2.338 | 2.196 | 0.822 |
| C7 | -1.074 | 0.239 | 0.955 | -1.868 | 2.953 | 3.322 |
| F8 | -2.066 | 1.481 | 0.875 | 1.981 | -2.495 | 0.066 |
| C9 | 0.194 | 0.766 | 1.413 | 3.909 | 4.651 | -2.985 |
| C10 | 0.790 | 0.609 | 2.636 | 5.991 | 2.879 | -4.711 |
| C11 | 2.226 | 1.055 | 2.969 | -12.808 | 4.958 | -19.945 |
| C12 | 2.771 | 1.875 | 2.053 | -10.724 | -5.700 | -4.350 |
| C13 | 2.246 | 2.129 | 0.719 | -10.221 | -9.029 | 14.163 |
| C14 | 0.942 | 1.735 | 0.441 | -0.272 | -1.810 | 1.091 |
| C15 | -0.509 | -1.756 | -0.310 | 0.213 | 1.825 | -0.876 |
| C16 | -0.333 | -2.251 | -1.517 | -2.514 | -1.536 | -2.731 |
| H17 | -2.428 | -0.353 | -3.421 | -3.040 | 2.131 | -4.384 |
| H18 | -2.342 | 0.965 | -1.274 | 0.101 | -0.027 | 0.738 |
| H19 | -1.393 | -0.234 | 1.874 | -1.142 | -0.791 | -0.221 |
| H20 | 0.217 | 0.225 | 3.274 | -3.949 | -3.674 | 5.633 |
| H21 | 2.536 | 0.840 | 3.690 | 8.322 | -5.289 | 19.127 |
| H22 | 3.533 | 2.270 | 2.183 | 12.860 | 6.096 | 2.585 |
| H23 | 2.608 | 2.527 | 0.070 | 8.363 | 8.838 | -12.536 |
| H24 | 0.497 | 2.142 | -0.498 | 0.113 | -0.968 | 0.801 |
| H25 | -0.025 | -2.032 | 0.542 | 1.420 | -1.387 | 1.944 |
| H26 | 0.110 | -3.177 | -1.518 | 1.351 | -1.988 | -0.751 |

Bond to hydrogen, length, relaxed length, force on H away from its neighbour:
C4–H17 0.963 1.081 5.732
C5–H18 1.076 1.080 -0.106
C7–H19 1.082 1.092 0.495
C10–H20 0.940 1.083 7.735
C11–H21 0.814 1.081 21.515
C12–H22 0.868 1.080 14.449
C13–H23 0.843 1.080 17.415
C14–H24 1.116 1.082 -1.072
C15–H25 1.018 1.082 2.678
C16–H26 1.027 1.079 2.377

# C=C/C=C(\B(O)O)C(=O)CCO

Energy above the relaxed shape: 1.508 eV

| atom | x (Å) | y (Å) | z (Å) | Fx (eV/Å) | Fy (eV/Å) | Fz (eV/Å) |
| --- | --- | --- | --- | --- | --- | --- |
| C1 | -1.458 | -3.351 | 0.531 | -2.532 | 3.219 | -0.464 |
| C2 | -1.767 | -2.036 | 0.389 | -1.862 | -0.404 | 1.260 |
| C3 | -0.758 | -1.049 | 0.251 | 3.694 | -0.439 | -1.892 |
| C4 | -0.791 | 0.276 | -0.036 | -2.884 | 0.601 | 1.812 |
| B5 | -2.226 | 1.090 | 0.158 | 3.942 | -0.519 | -1.393 |
| O6 | -2.269 | 2.392 | -0.054 | 1.402 | 2.412 | -0.543 |
| O7 | -3.337 | 0.447 | 0.372 | -1.729 | -2.017 | 0.702 |
| C8 | 0.428 | 1.068 | -0.187 | -0.156 | -1.252 | -0.638 |
| O9 | 0.348 | 2.271 | -0.413 | 0.591 | 0.007 | 0.168 |
| C10 | 1.768 | 0.308 | -0.210 | -0.710 | 2.429 | -0.692 |
| C11 | 2.820 | 1.349 | -0.505 | 2.268 | -1.743 | 3.916 |
| O12 | 4.113 | 0.704 | -0.602 | 1.461 | -1.512 | 3.470 |
| H13 | -2.215 | -4.048 | 0.583 | -1.520 | -1.365 | 0.375 |
| H14 | -0.540 | -3.691 | 0.358 | 3.780 | -1.199 | -0.345 |
| H15 | -2.822 | -1.674 | 0.519 | 1.207 | -0.584 | -0.282 |
| H16 | 0.296 | -1.504 | 0.085 | -1.700 | 0.406 | 0.677 |
| H17 | -1.349 | 2.737 | -0.301 | -1.460 | -0.678 | 0.524 |
| H18 | -4.025 | 1.087 | 0.312 | -1.135 | 0.542 | 0.085 |
| H19 | 1.920 | -0.242 | 0.703 | 0.262 | 0.009 | 0.372 |
| H20 | 1.765 | -0.375 | -1.031 | -0.181 | -0.641 | -0.457 |
| H21 | 2.817 | 1.835 | -1.387 | -1.040 | 1.345 | -3.039 |
| H22 | 2.856 | 2.127 | 0.272 | -0.157 | -0.262 | -0.092 |
| H23 | 4.439 | 0.305 | 0.346 | -1.540 | 1.646 | -3.525 |

Bond to hydrogen, length, relaxed length, force on H away from its neighbour:
C1–H13 1.030 1.079 2.059
C1–H14 0.994 1.082 3.961
C2–H15 1.123 1.078 -1.355
C3–H16 1.160 1.087 -1.801
O6–H17 1.013 0.971 -1.684
O7–H18 0.942 0.960 1.192
C10–H19 1.077 1.093 0.348
C10–H20 1.068 1.092 0.762
C11–H21 1.007 1.085 3.314
C11–H22 1.100 1.091 -0.255
O12–H23 1.079 0.958 -4.171

# O=C(CC(=O)c1ccc(Cl)cc1)c1ccncc1

Energy above the relaxed shape: 0.159 eV

| atom | x (Å) | y (Å) | z (Å) | Fx (eV/Å) | Fy (eV/Å) | Fz (eV/Å) |
| --- | --- | --- | --- | --- | --- | --- |
| O1 | -1.721 | -1.691 | 0.228 | 0.008 | 0.015 | 0.001 |
| C2 | -0.515 | -1.606 | 0.327 | -0.023 | 0.008 | 0.006 |
| C3 | 0.117 | -0.988 | 1.566 | -0.003 | -0.023 | 0.004 |
| C4 | 0.728 | 0.384 | 1.307 | 0.035 | 0.017 | 0.010 |
| O5 | 1.935 | 0.516 | 1.277 | -0.024 | -0.002 | 0.001 |
| C6 | -0.178 | 1.545 | 1.099 | 0.047 | 0.066 | -0.017 |
| C7 | -1.568 | 1.425 | 1.122 | 1.649 | 3.384 | -0.579 |
| C8 | -2.371 | 2.540 | 0.916 | 0.043 | 0.059 | -0.017 |
| C9 | -1.773 | 3.772 | 0.688 | 0.004 | 0.008 | 0.011 |
| Cl10 | -2.767 | 5.161 | 0.434 | -0.003 | 0.007 | -0.004 |
| C11 | -0.388 | 3.913 | 0.661 | -0.008 | -0.037 | 0.012 |
| C12 | 0.403 | 2.795 | 0.867 | -0.019 | 0.032 | -0.010 |
| C13 | 0.377 | -2.107 | -0.762 | -0.005 | 0.008 | 0.016 |
| C14 | 1.765 | -2.027 | -0.702 | -0.009 | 0.002 | -0.011 |
| C15 | 2.502 | -2.517 | -1.777 | 0.019 | 0.000 | 0.004 |
| N16 | 1.958 | -3.066 | -2.862 | 0.006 | -0.002 | 0.000 |
| C17 | 0.623 | -3.137 | -2.905 | -0.018 | -0.005 | -0.018 |
| C18 | -0.204 | -2.675 | -1.893 | 0.007 | -0.010 | -0.014 |
| H19 | 0.921 | -1.624 | 1.933 | -0.005 | 0.005 | -0.005 |
| H20 | -0.665 | -0.920 | 2.319 | -0.008 | 0.007 | -0.002 |
| H21 | -2.001 | 0.543 | 1.269 | -1.715 | -3.524 | 0.594 |
| H22 | -3.448 | 2.460 | 0.927 | 0.011 | -0.014 | 0.002 |
| H23 | 0.050 | 4.883 | 0.483 | -0.003 | -0.004 | -0.002 |
| H24 | 1.480 | 2.872 | 0.851 | 0.012 | -0.004 | 0.000 |
| H25 | 2.276 | -1.580 | 0.138 | 0.009 | 0.006 | 0.007 |
| H26 | 3.582 | -2.463 | -1.761 | 0.004 | -0.002 | 0.002 |
| H27 | 0.201 | -3.584 | -3.795 | 0.000 | 0.001 | 0.008 |
| H28 | -1.279 | -2.749 | -1.967 | -0.008 | 0.001 | -0.001 |

Bond to hydrogen, length, relaxed length, force on H away from its neighbour:
C3–H19 1.089 1.089 -0.008
C3–H20 1.088 1.088 0.005
C7–H21 0.993 1.080 3.964
C8–H22 1.080 1.080 -0.010
C11–H23 1.079 1.079 -0.004
C12–H24 1.080 1.080 0.012
C14–H25 1.080 1.080 0.012
C15–H26 1.081 1.081 0.004
C17–H27 1.082 1.082 -0.007
C18–H28 1.080 1.080 0.008

# C#CCC(=C=O)c1ccccc1

Energy above the relaxed shape: 1.611 eV

| atom | x (Å) | y (Å) | z (Å) | Fx (eV/Å) | Fy (eV/Å) | Fz (eV/Å) |
| --- | --- | --- | --- | --- | --- | --- |
| C1 | -2.625 | -1.982 | 1.515 | -1.910 | -3.127 | -0.708 |
| C2 | -2.000 | -1.017 | 1.718 | 3.231 | 5.061 | 2.082 |
| C3 | -1.156 | 0.224 | 2.135 | -0.531 | -2.030 | -4.823 |
| C4 | 0.208 | 0.113 | 1.401 | 1.259 | -0.154 | 5.603 |
| C5 | 1.309 | 0.027 | 2.225 | -1.267 | -0.246 | -0.094 |
| O6 | 2.193 | -0.106 | 2.982 | -0.772 | 0.223 | -0.855 |
| C7 | 0.440 | 0.212 | 0.062 | 1.229 | 0.716 | -6.875 |
| C8 | -0.613 | 0.374 | -0.953 | -0.410 | -0.455 | 7.322 |
| C9 | -0.365 | 0.493 | -2.229 | -1.973 | 0.216 | -5.427 |
| C10 | 0.861 | 0.458 | -2.841 | 4.119 | -0.313 | 2.817 |
| C11 | 2.033 | 0.298 | -1.952 | -4.203 | 0.396 | 1.825 |
| C12 | 1.776 | 0.210 | -0.506 | -2.176 | -0.014 | -3.073 |
| H13 | -3.142 | -2.881 | 1.336 | -0.251 | -0.272 | -0.146 |
| H14 | -1.633 | 1.081 | 1.651 | -0.163 | 0.122 | 0.625 |
| H15 | -1.048 | 0.321 | 3.155 | 0.049 | 0.159 | 2.070 |
| H16 | -1.620 | 0.435 | -0.448 | 0.840 | -0.164 | -1.400 |
| H17 | -1.243 | 0.550 | -2.942 | 0.930 | 0.168 | 1.006 |
| H18 | 1.076 | 0.630 | -3.866 | -0.386 | -0.075 | -0.735 |
| H19 | 3.031 | 0.315 | -2.298 | 0.788 | -0.056 | -0.373 |
| H20 | 2.591 | 0.095 | 0.122 | 1.596 | -0.156 | 1.157 |

Bond to hydrogen, length, relaxed length, force on H away from its neighbour:
C1–H13 1.052 1.061 0.380
C3–H14 1.094 1.092 -0.110
C3–H15 1.030 1.090 2.069
C8–H16 1.128 1.080 -1.385
C9–H17 1.132 1.080 -1.346
C10–H18 1.061 1.080 0.619
C11–H19 1.056 1.080 0.866
C12–H20 1.035 1.083 1.976

# CS/C=C(\c1ccco1)C1CC1

Energy above the relaxed shape: 0.885 eV

| atom | x (Å) | y (Å) | z (Å) | Fx (eV/Å) | Fy (eV/Å) | Fz (eV/Å) |
| --- | --- | --- | --- | --- | --- | --- |
| C1 | 0.879 | 3.273 | -1.657 | 6.171 | 2.518 | -1.649 |
| S2 | 1.605 | 1.754 | -1.170 | -0.698 | -0.409 | 0.222 |
| C3 | 0.046 | 1.092 | -0.750 | 0.013 | -0.812 | 0.302 |
| C4 | -0.229 | -0.111 | -0.207 | -0.124 | -0.018 | 0.009 |
| C5 | 0.759 | -1.116 | 0.117 | -0.007 | 0.029 | 0.003 |
| C6 | 0.650 | -2.335 | 0.723 | 0.039 | 0.016 | -0.008 |
| C7 | 1.968 | -2.882 | 0.772 | -0.004 | -0.008 | 0.000 |
| C8 | 2.779 | -1.962 | 0.195 | -0.008 | -0.005 | 0.013 |
| O9 | 2.064 | -0.881 | -0.210 | -0.014 | 0.019 | -0.014 |
| C10 | -1.636 | -0.507 | 0.087 | 0.024 | -0.019 | 0.014 |
| C11 | -2.661 | 0.504 | 0.507 | 0.006 | -0.015 | 0.006 |
| C12 | -2.130 | -0.483 | 1.510 | -0.025 | 0.000 | -0.007 |
| H13 | 0.377 | 3.296 | -2.564 | -1.521 | -0.330 | -1.273 |
| H14 | 1.948 | 3.917 | -2.036 | -2.731 | -1.607 | 0.954 |
| H15 | 0.583 | 3.929 | -0.908 | -1.168 | 0.671 | 1.417 |
| H16 | -0.787 | 1.749 | -0.970 | 0.040 | -0.035 | 0.013 |
| H17 | -0.258 | -2.774 | 1.094 | -0.018 | -0.007 | 0.006 |
| H18 | 2.272 | -3.828 | 1.182 | -0.002 | -0.001 | -0.005 |
| H19 | 3.835 | -1.922 | 0.005 | 0.025 | -0.003 | -0.004 |
| H20 | -2.005 | -1.330 | -0.514 | -0.004 | 0.001 | 0.000 |
| H21 | -3.670 | 0.372 | 0.149 | -0.008 | -0.001 | -0.004 |
| H22 | -2.346 | 1.530 | 0.613 | 0.004 | 0.011 | 0.004 |
| H23 | -1.443 | -0.109 | 2.254 | 0.002 | 0.000 | 0.004 |
| H24 | -2.780 | -1.280 | 1.840 | 0.008 | 0.009 | -0.006 |

Bond to hydrogen, length, relaxed length, force on H away from its neighbour:
C1–H13 1.037 1.088 1.843
C1–H14 1.304 1.088 -3.309
C1–H15 1.039 1.088 1.778
C3–H16 1.083 1.083 -0.055
C6–H17 1.075 1.075 0.020
C7–H18 1.075 1.075 -0.002
C8–H19 1.074 1.074 0.025
C10–H20 1.084 1.084 0.001
C11–H21 1.079 1.079 0.009
C11–H22 1.078 1.078 0.012
C12–H23 1.080 1.080 0.004
C12–H24 1.080 1.080 -0.013

# CC(=O)OOCO

Energy above the relaxed shape: 0.483 eV

| atom | x (Å) | y (Å) | z (Å) | Fx (eV/Å) | Fy (eV/Å) | Fz (eV/Å) |
| --- | --- | --- | --- | --- | --- | --- |
| C1 | 1.703 | -1.486 | -0.092 | 0.320 | 0.060 | -0.265 |
| C2 | 0.293 | -1.000 | 0.069 | 6.850 | 2.409 | -6.996 |
| O3 | -0.423 | -1.290 | 0.850 | -7.324 | -2.999 | 8.009 |
| O4 | 0.039 | -0.104 | -0.934 | 0.089 | 0.581 | -0.800 |
| O5 | -1.319 | 0.371 | -0.861 | 0.046 | -0.024 | 0.060 |
| C6 | -1.281 | 1.632 | -0.228 | -0.059 | -0.027 | -0.091 |
| O7 | -0.839 | 1.574 | 1.082 | 0.037 | -0.022 | 0.084 |
| H8 | 1.884 | -2.273 | 0.630 | -0.021 | 0.001 | 0.003 |
| H9 | 2.389 | -0.660 | 0.081 | 0.025 | -0.020 | -0.010 |
| H10 | 1.863 | -1.853 | -1.103 | 0.046 | -0.005 | 0.010 |
| H11 | -2.323 | 1.949 | -0.322 | 0.005 | 0.011 | 0.008 |
| H12 | -0.616 | 2.309 | -0.758 | 0.013 | -0.002 | -0.001 |
| H13 | -1.306 | 0.856 | 1.521 | -0.024 | 0.037 | -0.008 |

Bond to hydrogen, length, relaxed length, force on H away from its neighbour:
C1–H8 1.083 1.083 -0.002
C1–H9 1.088 1.088 -0.001
C1–H10 1.087 1.087 -0.001
C6–H11 1.093 1.093 -0.002
C6–H12 1.087 1.087 0.007
O7–H13 0.962 0.962 -0.020